Electron affinities of radicals (computed, isolated molecules, 298.15 K, from a machine-learned potential, ±2 kJ/mol)

| radical | anion | electron affinity (kJ/mol) |
| --- | --- | --- |
| CP(C)C1CCC[N]1 | CP(C)C1CCC[N-]1 | 92.8 |
| CP(C)C1CCC[N]C1 | CP(C)C1CCC[N-]C1 | 90.0 |